## Computed electron affinities of radicals (isolated molecules, 298.15 K, ±2 kJ/mol)

radical: anion, electron affinity (kJ/mol)
- O=C(O)[CH]OCc1ccccc1: O=C(O)[CH-]OCc1ccccc1, 157
- O=C(O)[CH]NC[N+](=O)[O-]: O=C(O)[CH-]NC[N+](=O)[O-], 167
- CC(=O)O[C](C#N)C[SiH3]: CC(=O)O[C-](C#N)C[SiH3], 176
- NC(=O)N1CC[C](C=O)C1: NC(=O)N1CC[C-](C=O)C1, 203
- C[C](CC(=O)O)C(N)=O: C[C-](CC(=O)O)C(N)=O, 215
- CC(=O)[CH]Cc1cccc(C#N)c1: CC(=O)[CH-]Cc1cccc(C#N)c1, 222
- CC([CH]C(=O)O)C(N)=O: CC([CH-]C(=O)O)C(N)=O, 223
- [CH2]C(=O)OC(C[N+](=O)[O-])N(C)C: [CH2-]C(=O)OC(C[N+](=O)[O-])N(C)C, 223
- [CH2]C(=O)CCc1cccc(C#N)c1: [CH2-]C(=O)CCc1cccc(C#N)c1, 227
- [CH2]C(=O)OC(C#N)C[SiH3]: [CH2-]C(=O)OC(C#N)C[SiH3], 235
- CC(C)(C)c1cccnc1[S]: CC(C)(C)c1cccnc1[S-], 257
- [NH]C(=O)N1CCC(C=O)C1: [NH-]C(=O)N1CCC(C=O)C1, 272
- COc1ccc(C([O])=CC(C)=O)cc1: COc1ccc(C([O-])=CC(C)=O)cc1, 279
- N#CC1=Cc2cccc(C(=O)O)c2[N]1: N#Cc1cc2cccc(C(=O)O)c2[n-]1, 340
- [O]C(=O)COCc1ccccc1: O=C([O-])COCc1ccccc1, 365
- O=S(=O)([N]c1ccccn1)c1nnc(C(F)F)s1: O=S(=O)([N-]c1ccccn1)c1nnc(C(F)F)s1, 381
- CC(CC([O])=O)C(N)=O: CC(CC(=O)[O-])C(N)=O, 388
- N#Cc1cc2cccc(C([O])=O)c2[nH]1: N#Cc1cc2cccc(C(=O)[O-])c2[nH]1, 415